Conformers (computed, isolated molecules, atoms numbered as in the SMILES, hydrogens last, from a machine-learned potential, ±0.1 kcal/mol)

**C=C[C@H](S/C=C\CCO)C1CC1**

conformer	shape	relative energy (kcal/mol)
1	C1-C2-C3-S4 -116°; C2-C3-S4-C5 67°; C3-S4-C5-C6 156°; C5-C6-C7-C8 99°; C6-C7-C8-O9 -64°	0.00
2	C1-C2-C3-S4 -117°; C2-C3-S4-C5 60°; C3-S4-C5-C6 -173°; C5-C6-C7-C8 -104°; C6-C7-C8-O9 -64°	0.90
3	C1-C2-C3-S4 124°; C2-C3-S4-C5 -64°; C3-S4-C5-C6 -152°; C5-C6-C7-C8 -88°; C6-C7-C8-O9 -177°	0.92
4	C1-C2-C3-S4 -117°; C2-C3-S4-C5 60°; C3-S4-C5-C6 -170°; C5-C6-C7-C8 -91°; C6-C7-C8-O9 -178°	0.93
5	C1-C2-C3-S4 -117°; C2-C3-S4-C5 67°; C3-S4-C5-C6 156°; C5-C6-C7-C8 -143°; C6-C7-C8-O9 -61°	1.39

**C=C[C@H](S/C=C\CCO)c1ccc(N)cc1**

conformer	shape	relative energy (kcal/mol)
1	C1-C2-C3-S4 -115°; C2-C3-S4-C5 60°; C3-S4-C5-C6 171°; C5-C6-C7-C8 -110°; C6-C7-C8-O9 64°	0.00
2	C1-C2-C3-S4 -114°; C2-C3-S4-C5 61°; C3-S4-C5-C6 153°; C5-C6-C7-C8 83°; C6-C7-C8-O9 60°	0.14
3	C1-C2-C3-S4 6°; C2-C3-S4-C5 67°; C3-S4-C5-C6 -155°; C5-C6-C7-C8 -99°; C6-C7-C8-O9 64°	0.19
4	C1-C2-C3-S4 -118°; C2-C3-S4-C5 -68°; C3-S4-C5-C6 -116°; C5-C6-C7-C8 138°; C6-C7-C8-O9 -54°	0.27
5	C1-C2-C3-S4 -116°; C2-C3-S4-C5 58°; C3-S4-C5-C6 -160°; C5-C6-C7-C8 -85°; C6-C7-C8-O9 -61°	0.64